Bond dissociation enthalpies, calculated (gas phase, 298.15 K, from a machine-learned potential, ±0.02 eV):

CNC(=O)c1cccc(N)c1:

| bond | radicals formed | bond dissociation enthalpy (eV) |
| --- | --- | --- |
| C-N | methyl radical, [CH3] + [NH]C(=O)c1cccc(N)c1 | 4.046 |
| C-N | C[NH] + Nc1cccc([C]=O)c1 | 4.168 |
| C-C | CN[C]=O + Nc1c[c]ccc1 | 4.398 |
| C-N | CNC(=O)c1c[c]ccc1 + amino radical, [NH2] | 4.545 |
| C-H | [CH2]NC(=O)c1cccc(N)c1 + hydrogen atom, [H] | 4.041 |
| N-H | C[N]C(=O)c1cccc(N)c1 + hydrogen atom, [H] | 4.596 |
| C-H | CNC(=O)c1[c]ccc(N)c1 + hydrogen atom, [H] | 4.849 |
| C-H | CNC(=O)c1c[c]cc(N)c1 + hydrogen atom, [H] | 4.883 |
| C-H | CNC(=O)c1cc[c]c(N)c1 + hydrogen atom, [H] | 4.918 |
| N-H | CNC(=O)c1cccc([NH])c1 + hydrogen atom, [H] | 3.967 |
| C-H | CNC(=O)c1[c]c(N)ccc1 + hydrogen atom, [H] | 4.863 |

CNC(=O)c1cccc(NC(C)=O)c1:

| bond | radicals formed | bond dissociation enthalpy (eV) |
| --- | --- | --- |
| C-N | methyl radical, [CH3] + CC(=O)Nc1cccc(C([NH])=O)c1 | 4.065 |
| C-N | C[NH] + CC(=O)Nc1cccc([C]=O)c1 | 4.198 |
| C-C | CN[C]=O + CC(=O)Nc1c[c]ccc1 | 4.419 |
| C-N | CNC(=O)c1c[c]ccc1 + CC([NH])=O | 4.799 |
| C-N | CNC(=O)c1cccc([NH])c1 + acetyl radical, C[C]=O | 3.634 |
| C-C | CNC(=O)c1cccc(N[C]=O)c1 + methyl radical, [CH3] | 3.830 |
| C-H | [CH2]NC(=O)c1cccc(NC(C)=O)c1 + hydrogen atom, [H] | 4.037 |
| N-H | C[N]C(=O)c1cccc(NC(C)=O)c1 + hydrogen atom, [H] | 4.607 |
| C-H | CNC(=O)c1[c]ccc(NC(C)=O)c1 + hydrogen atom, [H] | 4.838 |
| C-H | CNC(=O)c1c[c]cc(NC(C)=O)c1 + hydrogen atom, [H] | 4.895 |
| C-H | CNC(=O)c1cc[c]c(NC(C)=O)c1 + hydrogen atom, [H] | 4.907 |
| N-H | CNC(=O)c1cccc([N]C(C)=O)c1 + hydrogen atom, [H] | 4.192 |
| C-H | [CH2]C(=O)Nc1cccc(C(=O)NC)c1 + hydrogen atom, [H] | 4.246 |
| C-H | CNC(=O)c1[c]c(NC(C)=O)ccc1 + hydrogen atom, [H] | 4.775 |